Calculated conformers (isolated molecules, atoms numbered as in the SMILES, hydrogens last, ±0.1 kcal/mol):

**C#Cn1ncnc1SCC1(C(=O)OC)CCCC1**

conformer: shape | energy above the lowest (kcal/mol)
1: N6-C7-S8-C9 1°; C7-S8-C9-C10 -107°; S8-C9-C10-C11 -64°; C9-C10-C11-O12 -5°; C10-C11-O13-C14 180° | 0.00
2: N6-C7-S8-C9 11°; C7-S8-C9-C10 96°; S8-C9-C10-C11 54°; C9-C10-C11-O12 -143°; C10-C11-O13-C14 180° | 0.85
3: N6-C7-S8-C9 -13°; C7-S8-C9-C10 -90°; S8-C9-C10-C11 70°; C9-C10-C11-O12 100°; C10-C11-O13-C14 177° | 1.60
4: N6-C7-S8-C9 -2°; C7-S8-C9-C10 -174°; S8-C9-C10-C11 62°; C9-C10-C11-O12 -128°; C10-C11-O13-C14 -179° | 1.62
5: N6-C7-S8-C9 -3°; C7-S8-C9-C10 -102°; S8-C9-C10-C11 180°; C9-C10-C11-O12 0°; C10-C11-O13-C14 -179° | 2.03

**C#Cn1nnc(C(=O)CN(C=C)c2nnsn2)n1**

1: N5-C6-C7-O8 -176°; C6-C7-C9-N10 -174°; C7-C9-N10-C11 85°; C9-N10-C11-C12 1°; C9-N10-C13-N14 -9° | 0.00
2: N5-C6-C7-O8 -176°; C6-C7-C9-N10 -176°; C7-C9-N10-C11 85°; C9-N10-C11-C12 1°; C9-N10-C13-N14 177° | 0.05
3: N5-C6-C7-O8 166°; C6-C7-C9-N10 -41°; C7-C9-N10-C11 -64°; C9-N10-C11-C12 -3°; C9-N10-C13-N14 8° | 0.39
4: N5-C6-C7-O8 -1°; C6-C7-C9-N10 -175°; C7-C9-N10-C11 84°; C9-N10-C11-C12 1°; C9-N10-C13-N14 -7° | 0.46
5: N5-C6-C7-O8 -1°; C6-C7-C9-N10 -177°; C7-C9-N10-C11 84°; C9-N10-C11-C12 0°; C9-N10-C13-N14 177° | 0.51